# Bond lengths and angles (calculated, gas phase, atoms numbered as in the SMILES, hydrogens last)

## OCC[C@@H]1COC[C@@]1(S)[C@@H](O)c1cc(O)nc2c1C[C@H]2O

| bond | length (Å) |
| --- | --- |
| O1-C2 | 1.422 |
| C2-C3 | 1.516 |
| C3-C4 | 1.522 |
| C4-C5 | 1.528 |
| C5-O6 | 1.427 |
| O6-C7 | 1.414 |
| C7-C8 | 1.526 |
| C8-S9 | 1.831 |
| C8-C10 | 1.543 |
| C10-O11 | 1.408 |
| C10-C12 | 1.512 |
| C12:C13 | 1.393 |
| C13:C14 | 1.405 |
| C14-O15 | 1.350 |
| C14:N16 | 1.330 |
| N16:C17 | 1.329 |
| C17:C18 | 1.376 |
| C18-C19 | 1.524 |
| C19-C20 | 1.567 |
| C20-O21 | 1.407 |
| C8-C4 | 1.542 |
| C18:C12 | 1.394 |
| C20-C17 | 1.517 |
| O1-H22 | 0.958 |
| C2-H23 | 1.092 |
| C2-H24 | 1.094 |
| C3-H25 | 1.089 |
| C3-H26 | 1.093 |
| C4-H27 | 1.093 |
| C5-H28 | 1.093 |
| C5-H29 | 1.090 |
| C7-H30 | 1.089 |
| C7-H31 | 1.097 |
| S9-H32 | 1.339 |
| C10-H33 | 1.093 |
| O11-H34 | 0.966 |
| C13-H35 | 1.080 |
| O15-H36 | 0.963 |
| C19-H37 | 1.089 |
| C19-H38 | 1.088 |
| C20-H39 | 1.093 |
| O21-H40 | 0.960 |

| angle | value (degrees) |
| --- | --- |
| O1-C2-C3 | 107.9 |
| C2-C3-C4 | 111.9 |
| C3-C4-C5 | 113.9 |
| C3-C4-C8 | 118.1 |
| C5-C4-C8 | 101.9 |
| C4-C5-O6 | 106.8 |
| C5-O6-C7 | 109.2 |
| O6-C7-C8 | 106.7 |
| C7-C8-S9 | 111.1 |
| C7-C8-C10 | 113.1 |
| C7-C8-C4 | 99.4 |
| S9-C8-C10 | 110.9 |
| S9-C8-C4 | 108.3 |
| C10-C8-C4 | 113.4 |

## OCC[C@@H]1COC[C@]1(S)[C@@H](O)c1cc(O)nc2c1C[C@H]2O

| bond | length (Å) |
| --- | --- |
| O1-C2 | 1.424 |
| C2-C3 | 1.512 |
| C3-C4 | 1.522 |
| C4-C5 | 1.543 |
| C5-O6 | 1.444 |
| O6-C7 | 1.422 |
| C7-C8 | 1.526 |
| C8-S9 | 1.820 |
| C8-C10 | 1.552 |
| C10-O11 | 1.414 |
| C10-C12 | 1.511 |
| C12:C13 | 1.392 |
| C13:C14 | 1.405 |
| C14-O15 | 1.350 |
| C14:N16 | 1.330 |
| N16:C17 | 1.330 |
| C17:C18 | 1.376 |
| C18-C19 | 1.522 |
| C19-C20 | 1.567 |
| C20-O21 | 1.409 |
| C8-C4 | 1.548 |
| C18:C12 | 1.393 |
| C20-C17 | 1.518 |
| O1-H22 | 0.958 |
| C2-H23 | 1.093 |
| C2-H24 | 1.095 |
| C3-H25 | 1.090 |
| C3-H26 | 1.094 |
| C4-H27 | 1.094 |
| C5-H28 | 1.089 |
| C5-H29 | 1.086 |
| C7-H30 | 1.096 |
| C7-H31 | 1.087 |
| S9-H32 | 1.338 |
| C10-H33 | 1.091 |
| O11-H34 | 0.967 |
| C13-H35 | 1.081 |
| O15-H36 | 0.963 |
| C19-H37 | 1.088 |
| C19-H38 | 1.089 |
| C20-H39 | 1.093 |
| O21-H40 | 0.960 |

| angle | value (degrees) |
| --- | --- |
| O1-C2-C3 | 108.3 |
| C2-C3-C4 | 112.6 |
| C3-C4-C5 | 115.8 |
| C3-C4-C8 | 115.6 |
| C5-C4-C8 | 102.9 |
| C4-C5-O6 | 106.8 |
| C5-O6-C7 | 106.7 |
| O6-C7-C8 | 103.7 |
| C7-C8-S9 | 112.7 |
| C7-C8-C10 | 111.9 |
| C7-C8-C4 | 99.9 |
| S9-C8-C10 | 107.1 |
| S9-C8-C4 | 113.2 |
| C10-C8-C4 | 112.2 |

## OCC[C@@H]1CS[C@H]2CCC[C@@H]12

| bond | length (Å) |
| --- | --- |
| O1-C2 | 1.424 |
| C2-C3 | 1.512 |
| C3-C4 | 1.529 |
| C4-C5 | 1.527 |
| C5-S6 | 1.818 |
| S6-C7 | 1.830 |
| C7-C8 | 1.527 |
| C8-C9 | 1.525 |
| C9-C10 | 1.535 |
| C10-C11 | 1.551 |
| C11-C4 | 1.528 |
| C11-C7 | 1.547 |
| O1-H12 | 0.958 |
| C2-H13 | 1.094 |
| C2-H14 | 1.093 |
| C3-H15 | 1.092 |
| C3-H16 | 1.093 |
| C4-H17 | 1.092 |
| C5-H18 | 1.090 |
| C5-H19 | 1.089 |
| C7-H20 | 1.089 |
| C8-H21 | 1.094 |
| C8-H22 | 1.089 |
| C9-H23 | 1.089 |
| C9-H24 | 1.091 |
| C10-H25 | 1.090 |
| C10-H26 | 1.090 |
| C11-H27 | 1.090 |

| angle | value (degrees) |
| --- | --- |
| O1-C2-C3 | 108.1 |
| C2-C3-C4 | 114.4 |
| C3-C4-C5 | 110.6 |
| C3-C4-C11 | 113.0 |
| C5-C4-C11 | 105.0 |
| C4-C5-S6 | 105.7 |
| C5-S6-C7 | 94.1 |
| S6-C7-C8 | 112.2 |
| S6-C7-C11 | 106.5 |
| C8-C7-C11 | 104.9 |
| C7-C8-C9 | 103.2 |
| C8-C9-C10 | 103.6 |
| C9-C10-C11 | 106.6 |
| C10-C11-C4 | 114.0 |

## OCC[C@@H]1CS[C@H]2CCC[C@@]12CO

| bond | length (Å) |
| --- | --- |
| O1-C2 | 1.430 |
| C2-C3 | 1.517 |
| C3-C4 | 1.542 |
| C4-C5 | 1.527 |
| C5-S6 | 1.815 |
| S6-C7 | 1.830 |
| C7-C8 | 1.527 |
| C8-C9 | 1.525 |
| C9-C10 | 1.535 |
| C10-C11 | 1.556 |
| C11-C12 | 1.528 |
| C12-O13 | 1.411 |
| C11-C4 | 1.542 |
| C11-C7 | 1.551 |
| O1-H14 | 0.959 |
| C2-H15 | 1.092 |
| C2-H16 | 1.089 |
| C3-H17 | 1.092 |
| C3-H18 | 1.092 |
| C4-H19 | 1.094 |
| C5-H20 | 1.089 |
| C5-H21 | 1.089 |
| C7-H22 | 1.091 |
| C8-H23 | 1.089 |
| C8-H24 | 1.094 |
| C9-H25 | 1.089 |
| C9-H26 | 1.091 |
| C10-H27 | 1.089 |
| C10-H28 | 1.090 |
| C12-H29 | 1.091 |
| C12-H30 | 1.095 |
| O13-H31 | 0.966 |

| angle | value (degrees) |
| --- | --- |
| O1-C2-C3 | 113.3 |
| C2-C3-C4 | 113.7 |
| C3-C4-C5 | 110.1 |
| C3-C4-C11 | 115.4 |
| C5-C4-C11 | 103.9 |
| C4-C5-S6 | 104.4 |
| C5-S6-C7 | 93.5 |
| S6-C7-C8 | 112.0 |
| S6-C7-C11 | 106.9 |
| C8-C7-C11 | 105.0 |
| C7-C8-C9 | 103.1 |
| C8-C9-C10 | 103.8 |
| C9-C10-C11 | 107.0 |
| C10-C11-C12 | 108.8 |

## OCC[C@@H]1CS[C@H]2CCC[C@]12CO

| bond | length (Å) |
| --- | --- |
| O1-C2 | 1.420 |
| C2-C3 | 1.521 |
| C3-C4 | 1.528 |
| C4-C5 | 1.560 |
| C5-S6 | 1.841 |
| S6-C7 | 1.800 |
| C7-C8 | 1.516 |
| C8-C9 | 1.557 |
| C9-C10 | 1.557 |
| C10-C11 | 1.536 |
| C11-C12 | 1.541 |
| C12-O13 | 1.414 |
| C11-C4 | 1.540 |
| C11-C7 | 1.530 |
| O1-H14 | 0.958 |
| C2-H15 | 1.088 |
| C2-H16 | 1.094 |
| C3-H17 | 1.091 |
| C3-H18 | 1.095 |
| C4-H19 | 1.093 |
| C5-H20 | 1.089 |
| C5-H21 | 1.087 |
| C7-H22 | 1.095 |
| C8-H23 | 1.089 |
| C8-H24 | 1.088 |
| C9-H25 | 1.088 |
| C9-H26 | 1.088 |
| C10-H27 | 1.090 |
| C10-H28 | 1.089 |
| C12-H29 | 1.091 |
| C12-H30 | 1.094 |
| O13-H31 | 0.965 |

| angle | value (degrees) |
| --- | --- |
| O1-C2-C3 | 112.7 |
| C2-C3-C4 | 113.7 |
| C3-C4-C5 | 111.3 |
| C3-C4-C11 | 114.3 |
| C5-C4-C11 | 106.7 |
| C4-C5-S6 | 110.2 |
| C5-S6-C7 | 89.7 |
| S6-C7-C8 | 123.6 |
| S6-C7-C11 | 106.2 |
| C8-C7-C11 | 105.2 |
| C7-C8-C9 | 101.5 |
| C8-C9-C10 | 106.8 |
| C9-C10-C11 | 103.9 |
| C10-C11-C12 | 106.0 |

## OCC[C@@H]1CS[C@@H]2CCNC[C@@H]2C1

| bond | length (Å) |
| --- | --- |
| O1-C2 | 1.423 |
| C2-C3 | 1.517 |
| C3-C4 | 1.530 |
| C4-C5 | 1.527 |
| C5-S6 | 1.808 |
| S6-C7 | 1.819 |
| C7-C8 | 1.527 |
| C8-C9 | 1.526 |
| C9-N10 | 1.459 |
| N10-C11 | 1.459 |
| C11-C12 | 1.530 |
| C12-C13 | 1.533 |
| C13-C4 | 1.536 |
| C12-C7 | 1.532 |
| O1-H14 | 0.959 |
| C2-H15 | 1.088 |
| C2-H16 | 1.093 |
| C3-H17 | 1.091 |
| C3-H18 | 1.096 |
| C4-H19 | 1.094 |
| C5-H20 | 1.092 |
| C5-H21 | 1.090 |
| C7-H22 | 1.094 |
| C8-H23 | 1.092 |
| C8-H24 | 1.094 |
| C9-H25 | 1.092 |
| C9-H26 | 1.090 |
| N10-H27 | 1.014 |
| C11-H28 | 1.090 |
| C11-H29 | 1.091 |
| C12-H30 | 1.099 |
| C13-H31 | 1.092 |
| C13-H32 | 1.095 |

| angle | value (degrees) |
| --- | --- |
| O1-C2-C3 | 112.9 |
| C2-C3-C4 | 114.7 |
| C3-C4-C5 | 110.7 |
| C3-C4-C13 | 116.4 |
| C5-C4-C13 | 110.6 |
| C4-C5-S6 | 113.1 |
| C5-S6-C7 | 96.8 |
| S6-C7-C8 | 109.4 |
| S6-C7-C12 | 112.0 |
| C8-C7-C12 | 110.9 |
| C7-C8-C9 | 111.8 |
| C8-C9-N10 | 113.4 |
| C9-N10-C11 | 111.2 |
| N10-C11-C12 | 113.7 |